Enthalpies of isomers (calculated, gas phase, 298.15 K)

C6H7NO3 (±0.009 eV)

isomer: relative enthalpy (eV)
- NC(=O)/C=C\C(C=O)C=O: 0.000
- NC(=O)/C=C/C(C=O)C=O: 0.107

C13H25NO3Si (±0.012 eV)

- CC(=O)N[C@H]1CC[C@H](C(=O)O)[C@H]([Si](C)(C)C)CC1: 0.046
- CC(=O)N[C@H]1CC[C@H]([Si](C)(C)C)[C@@H](C(=O)O)CC1: 0.030
- CC(=O)N[C@@H]1CC[C@H]([Si](C)(C)C)[C@@H](C(=O)O)CC1: 0.026
- CC(=O)N[C@H]1CC[C@@H](C(=O)O)[C@@H]([Si](C)(C)C)CC1: 0.000

C15H13Cl (±0.011 eV)

- Cc1ccc(/C=C/c2cccc(Cl)c2)cc1: 0.000
- Cc1ccc(/C=C\c2cccc(Cl)c2)cc1: 0.124

C19H21NO3 (±0.04 eV)

- C=Cc1cncc(O[C@]2(C)c3occ(CC(C)=O)c3C[C@@H]2C)c1: 0.687
- OCC[C@H]1CCc2c(/C=N/O)coc2[C@H]1/C=C/c1ccccc1: 1.540
- CCOc1cccc2cc3c(cc12)O[C@H]3C(=O)NC1CCCC1: 0.000